**Effects of one substituent (computed, gas phase, 298.15 K, from a machine-learned potential, ±2 kJ/mol)**

**Oxime formation with NO**

| substituent | molecule | product | reaction enthalpy (kJ/mol) |
| --- | --- | --- | --- |
| hydroxymethyl | CC(C)CC(=O)CCO | CC(C)CC(CCO)=NO + O | -41.7 |
| amino | CC(C)CC(=O)CN | CC(C)CC(CN)=NO + O | -40.2 |
| methylthio | CSCC(=O)CC(C)C | CSCC(CC(C)C)=NO + O | -44.2 |
| methyl | CCC(=O)CC(C)C | CCC(CC(C)C)=NO + O | -41.1 |
| trifluoromethyl | CC(C)CC(=O)CC(F)(F)F | CC(C)CC(CC(F)(F)F)=NO + O | -49.6 |
| nitro | CC(C)CC(=O)C[N+](=O)[O-] | CC(C)CC(C[N+](=O)[O-])=NO + O | -49.4 |
| ethyl | CCCC(=O)CC(C)C | CCCC(CC(C)C)=NO + O | -41.1 |
| 4-chlorophenyl | CC(C)CC(=O)Cc1ccc(Cl)cc1 | CC(C)CC(Cc1ccc(Cl)cc1)=NO + O | -44.6 |
| dimethylamino | CC(C)CC(=O)CN(C)C | CC(C)CC(CN(C)C)=NO + O | -47.8 |
| benzyl | CC(C)CC(=O)CCc1ccccc1 | CC(C)CC(CCc1ccccc1)=NO + O | -44.3 |
| cyano | CC(C)CC(=O)CC#N | CC(C)CC(CC#N)=NO + O | -46.4 |
| azidocarbonyl | CC(C)CC(=O)CC(=O)N=[N+]=[N-] | CC(C)CC(CC(=O)N=[N+]=[N-])=NO + O | -47.3 |
| carbamoyl | CC(C)CC(=O)CC(N)=O | CC(C)CC(CC(N)=O)=NO + O | -51.4 |
| carboxy | CC(C)CC(=O)CC(=O)O | CC(C)CC(CC(=O)O)=NO + O | -48.1 |
| ethynyl | C#CCC(=O)CC(C)C | C#CCC(CC(C)C)=NO + O | -46.4 |
| peroxycarboxy | CC(C)CC(=O)CC(=O)OO | CC(C)CC(CC(=O)OO)=NO + O | -46.4 |
| fluoro | CC(C)CC(=O)CF | CC(C)CC(CF)=NO + O | -46.0 |
| acetamido | CC(=O)NCC(=O)CC(C)C | CC(=O)NCC(CC(C)C)=NO + O | -42.2 |
| allyl | C=CCCC(=O)CC(C)C | C=CCCC(CC(C)C)=NO + O | -43.5 |
| vinyl | C=CCC(=O)CC(C)C | C=CCC(CC(C)C)=NO + O | -46.3 |
| isopropyl | CC(C)CC(=O)CC(C)C | CC(C)CC(CC(C)C)=NO + O | -42.2 |
| mercapto | CC(C)CC(=O)CS | CC(C)CC(CS)=NO + O | -45.6 |
| methylsulfonyl | CC(C)CC(=O)CS(C)(=O)=O | CC(C)CC(CS(C)(=O)=O)=NO + O | -48.6 |
| hydroperoxy | CC(C)CC(=O)COO | CC(C)CC(COO)=NO + O | -38.9 |
| acetoxy | CC(=O)OCC(=O)CC(C)C | CC(=O)OCC(CC(C)C)=NO + O | -41.6 |
| phosphono | CC(C)CC(=O)CP(=O)(O)O | CC(C)CC(CP(=O)(O)O)=NO + O | -39.6 |
| cyclopropyl | CC(C)CC(=O)CC1CC1 | CC(C)CC(CC1CC1)=NO + O | -43.6 |
| bromo | CC(C)CC(=O)CBr | CC(C)CC(CBr)=NO + O | -50.4 |
| chloro | CC(C)CC(=O)CCl | CC(C)CC(CCl)=NO + O | -49.7 |
| phenyl | CC(C)CC(=O)Cc1ccccc1 | CC(C)CC(Cc1ccccc1)=NO + O | -44.1 |
| diazomethyl | CC(C)CC(=O)CC=[N+]=[N-] | CC(C)CC(CC=[N+]=[N-])=NO + O | -45.6 |
| H | CC(=O)CC(C)C | CC(CC(C)C)=NO + O | -45.0 |
| 4-fluorophenyl | CC(C)CC(=O)Cc1ccc(F)cc1 | CC(C)CC(Cc1ccc(F)cc1)=NO + O | -44.5 |
| tert-butyl | CC(C)CC(=O)CC(C)(C)C | CC(C)CC(CC(C)(C)C)=NO + O | -41.8 |
| methoxy | COCC(=O)CC(C)C | COCC(CC(C)C)=NO + O | -47.2 |
| hydroxy | CC(C)CC(=O)CO | CC(C)CC(CO)=NO + O | -37.6 |
| methoxycarbonyl | COC(=O)CC(=O)CC(C)C | COC(=O)CC(CC(C)C)=NO + O | -45.8 |
| aminomethyl | CC(C)CC(=O)CCN | CC(C)CC(CCN)=NO + O | -37.0 |

**Proton affinity**

| substituent | molecule | product | proton affinity (kJ/mol) |
| --- | --- | --- | --- |
| carboxymethyl | COC(=O)C(O)(C#N)CCC(=O)O | COC(=O)C(O)(C#[NH+])CCC(=O)O | 796.1 |
| H | COC(=O)C(C)(O)C#N | COC(=O)C(C)(O)C#[NH+] | 784.6 |
| ethyl | CCCC(O)(C#N)C(=O)OC | CCCC(O)(C#[NH+])C(=O)OC | 793.5 |
| chloro | COC(=O)C(O)(C#N)CCl | COC(=O)C(O)(C#[NH+])CCl | 769.0 |
| 4-fluorophenyl | COC(=O)C(O)(C#N)Cc1ccc(F)cc1 | COC(=O)C(O)(C#[NH+])Cc1ccc(F)cc1 | 788.4 |
| tert-butyl | COC(=O)C(O)(C#N)CC(C)(C)C | COC(=O)C(O)(C#[NH+])CC(C)(C)C | 799.0 |